Electron affinities of radicals, computed (isolated molecules, 298.15 K, ±0.5 kcal/mol)

{"radical": "CC(=O)O[CH]C=O", "anion": "CC(=O)O[CH-]C=O", "electron_affinity_kcal_per_mol": 48.6}
{"radical": "[CH2]C(=O)CCC(Cl)(OC)OC", "anion": "[CH2-]C(=O)CCC(Cl)(OC)OC", "electron_affinity_kcal_per_mol": 50.6}
{"radical": "[CH2]C(=O)OCC=O", "anion": "[CH2-]C(=O)OCC=O", "electron_affinity_kcal_per_mol": 50.6}
{"radical": "COC(Cl)(C[CH]C(C)=O)OC", "anion": "COC(Cl)(C[CH-]C(C)=O)OC", "electron_affinity_kcal_per_mol": 51.2}
{"radical": "CC#CC=COC[CH]C(=O)O", "anion": "CC#CC=COC[CH-]C(=O)O", "electron_affinity_kcal_per_mol": 52.5}
{"radical": "c1ncc2ccc3c(c2n1)CCC[N]3", "anion": "c1ncc2ccc3c(c2n1)CCC[N-]3", "electron_affinity_kcal_per_mol": 53.0}
{"radical": "CC#CC=COCCC([O])=O", "anion": "CC#CC=COCCC(=O)[O-]", "electron_affinity_kcal_per_mol": 85.3}